# Computed isomers of C13H16O2 (isolated molecules, 298.15 K, from a machine-learned potential, ±1 kJ/mol)

isomer                    enthalpy above the lowest of these (kJ/mol)
COC/C=C(/Oc1ccccc1)C1CC1  1.7
COC/C=C(\Oc1ccccc1)C1CC1  0.0